# Conformers (calculated, isolated molecules, atoms numbered as in the SMILES, hydrogens last, machine-learned potential, ±0.1 kcal/mol)

## CO[C@H]1[C@H](F)CC[C@H]1C(F)(F)O[C@@H](C)CO

| conformer | shape | ΔE (kcal/mol) |
| --- | --- | --- |
| 1 | C1-O2-C3-C4 85°; C7-C8-C9-F10 -77°; C8-C9-O12-C13 164°; C9-O12-C13-C14 141°; O12-C13-C15-O16 -50°; hydrogen bond O16-H···O2 2.06 Å | 0.00 |
| 2 | C1-O2-C3-C4 86°; C7-C8-C9-F10 -78°; C8-C9-O12-C13 164°; C9-O12-C13-C14 141°; O12-C13-C15-O16 -50°; hydrogen bond O16-H···O2 2.07 Å | 0.02 |
| 3 | C1-O2-C3-C4 89°; C7-C8-C9-F10 47°; C8-C9-O12-C13 -171°; C9-O12-C13-C14 103°; O12-C13-C15-O16 65° | 1.80 |
| 4 | C1-O2-C3-C4 91°; C7-C8-C9-F10 -69°; C8-C9-O12-C13 -178°; C9-O12-C13-C14 112°; O12-C13-C15-O16 180° | 3.55 |
| 5 | C1-O2-C3-C4 91°; C7-C8-C9-F10 46°; C8-C9-O12-C13 -177°; C9-O12-C13-C14 111°; O12-C13-C15-O16 -179° | 3.62 |

## CO[C@H]1[C@@H](C(F)(F)O[C@@H](C)CO)CC[C@H]1F

| conformer | shape | ΔE (kcal/mol) |
| --- | --- | --- |
| 1 | C1-O2-C3-C4 178°; C3-C4-C5-F6 172°; C4-C5-O8-C9 174°; C5-O8-C9-C10 107°; O8-C9-C11-O12 60°; hydrogen bond O12-H···O2 1.97 Å | 0.00 |
| 2 | C1-O2-C3-C4 -178°; C3-C4-C5-F6 172°; C4-C5-O8-C9 168°; C5-O8-C9-C10 144°; O8-C9-C11-O12 -50°; hydrogen bond O12-H···O2 2.01 Å | 0.46 |
| 3 | C1-O2-C3-C4 156°; C3-C4-C5-F6 -60°; C4-C5-O8-C9 93°; C5-O8-C9-C10 98°; O8-C9-C11-O12 63°; hydrogen bond O12-H···O2 1.89 Å | 1.60 |
| 4 | C1-O2-C3-C4 177°; C3-C4-C5-F6 176°; C4-C5-O8-C9 -178°; C5-O8-C9-C10 95°; O8-C9-C11-O12 -57° | 2.53 |